# Computed acidities (isolated molecules, 298.15 K, from a machine-learned potential, ±2 kJ/mol)

## CCc1cnc(CN)cn1

ion formed	atom	deprotonation enthalpy (kJ/mol)
CCc1cnc(C[NH-])cn1	N	1608.2

## CCc1cnc(CO)cn1

ion formed	atom	deprotonation enthalpy (kJ/mol)
CCc1cnc(C[O-])cn1	O	1533.2

## CCc1cnc(N)cn1

ion formed	atom	deprotonation enthalpy (kJ/mol)
CCc1cnc([NH-])cn1	N	1492.0

## CCc1cnc(NC(C)=O)cn1

ion formed	atom	deprotonation enthalpy (kJ/mol)
CCc1cnc([N-]C(C)=O)cn1	N	1448.5
[CH2-]C(=O)Nc1cnc(CC)cn1	C	1513.3

## CCc1cnc(OC(C)=O)cn1

ion formed	atom	deprotonation enthalpy (kJ/mol)
[CH2-]C(=O)Oc1cnc(CC)cn1	C	1490.5

## CCc1cnc(S)cn1

ion formed	atom	deprotonation enthalpy (kJ/mol)
CCc1cnc([S-])cn1	S	1397.5

## CN(C)c1cnc(CN)cn1

ion formed	atom	deprotonation enthalpy (kJ/mol)
CN(C)c1cnc(C[NH-])cn1	N	1630.4